**Isomers of C5H6ClN, calculated (gas phase, 298.15 K, ±0.17 kcal/mol)**

isomer: enthalpy above the lowest of these (kcal/mol)
C/C(C#N)=C/CCl: 0.0
C/C(C#N)=C\CCl: 1.8